## Computed heats of reaction (gas phase, 298.15 K, ±0.03 eV)

reaction,type,reaction enthalpy (eV),ΔG (eV)
C=CCC(=O)CC(=O)O + hydrogen cyanide (C#N) ⇌ C=CCC(O)(C#N)CC(=O)O,addition of hydrogen cyanide to the carbonyl group,-0.628,-0.126
C=CCC(=O)CC(=O)O + hydrogen ([H][H]) ⇌ C=CCC(O)CC(=O)O,hydrogenation of the C=O bond,-0.812,-0.428
N#CC(=O)CC(=O)O + chlorine (ClCl) ⇌ N#CC(=O)C(Cl)C(=O)O + hydrogen chloride (Cl),chlorination of a saturated carbon,-0.907,-0.875
N#CC(=O)CC(=O)O + methylamine (CN) ⇌ CNC(=O)CC(=O)C#N + water (O),condensation of the acid with methylamine,-0.340,-0.322